Enthalpies of homolysis (computed, isolated molecules, 298.15 K, ±0.019 eV)

CN1CCC(O)C1

| bond | radicals formed | enthalpy of homolysis (eV) |
| --- | --- | --- |
| C-N | [CH3] + OC1CC[N]C1 | 3.413 |
| C-H | CN1[CH]CC(O)C1 + [H] | 3.961 |
| C-H | CN1[CH]C(O)CC1 + [H] | 3.994 |
| C-H | [CH2]N1CCC(O)C1 + [H] | 4.078 |
| C-O | CN1C[CH]CC1 + [OH] | 4.122 |
| C-H | CN1CC[C](O)C1 + [H] | 4.180 |
| C-H | CN1C[CH]C(O)C1 + [H] | 4.273 |
| O-H | CN1CCC([O])C1 + [H] | 4.579 |

CN1CCC(S)C1

| bond | radicals formed | enthalpy of homolysis (eV) |
| --- | --- | --- |
| C-S | CN1C[CH]CC1 + [SH] | 3.152 |
| C-N | [CH3] + SC1CC[N]C1 | 3.372 |
| S-H | CN1CCC([S])C1 + [H] | 3.791 |
| C-H | CN1[CH]C(S)CC1 + [H] | 3.917 |
| C-H | CN1[CH]CC(S)C1 + [H] | 3.935 |
| C-H | CN1CC[C](S)C1 + [H] | 4.009 |
| C-H | [CH2]N1CCC(S)C1 + [H] | 4.020 |
| C-H | CN1C[CH]C(S)C1 + [H] | 4.172 |

CN1CCC(c2ccccc2)C1

| bond | radicals formed | enthalpy of homolysis (eV) |
| --- | --- | --- |
| C-N | [CH3] + c1ccc(C2CC[N]C2)cc1 | 3.373 |
| C-H | CN1CC[C](c2ccccc2)C1 + [H] | 3.668 |
| C-H | CN1[CH]C(c2ccccc2)CC1 + [H] | 3.928 |
| C-H | CN1[CH]CC(c2ccccc2)C1 + [H] | 3.954 |
| C-H | [CH2]N1CCC(c2ccccc2)C1 + [H] | 4.027 |
| C-H | CN1C[CH]C(c2ccccc2)C1 + [H] | 4.246 |
| C-C | CN1C[CH]CC1 + [c]1ccccc1 | 4.367 |
| C-H | CN1CCC(c2c[c]ccc2)C1 + [H] | 4.869 |
| C-H | CN1CCC(c2[c]cccc2)C1 + [H] | 4.875 |
| C-H | CN1CCC(c2cc[c]cc2)C1 + [H] | 4.892 |